**Calculated bonds broken and formed (gas phase, 298.15 K, bond dissociation enthalpies in kJ/mol, ±3 kJ/mol)**

O=Cc1ccc2nc(C(F)(F)F)[nH]c2c1 + water, O -> O=C(O)c1ccc2nc(C(F)(F)F)[nH]c2c1 + hydrogen, [H][H]: ΔH -16 kJ/mol
  broken: C-H in O=Cc1ccc2nc(C(F)(F)F)[nH]c2c1 382, O-H in water, O 496
  formed: C-O in O=C(O)c1ccc2nc(C(F)(F)F)[nH]c2c1 459, H-H in hydrogen, [H][H] 435